# Deprotonation enthalpies of COc1ccc(CN)o1 (calculated, isolated molecules, 298.15 K, ±0.5 kcal/mol)

ion formed: atom | deprotonation enthalpy (kcal/mol)
COc1ccc(C[NH-])o1: N | 392.7